# Computed bond lengths and angles (isolated molecules, atoms numbered as in the SMILES, hydrogens last)

## CN(/C=C/[C@H]1CO1)Cc1ccc([N+](=O)[O-])cc1

bond: length (Å)
C1-N2: 1.444
N2-C3: 1.376
C3=C4: 1.345
C4-C5: 1.468
C5-C6: 1.463
C6-O7: 1.428
N2-C8: 1.445
C8-C9: 1.515
C9:C10: 1.394
C10:C11: 1.388
C11:C12: 1.385
C12-N13: 1.468
N13=O14: 1.222
N13-O15: 1.222
C12:C16: 1.386
C16:C17: 1.388
O7-C5: 1.442
C17:C9: 1.396

angle: value (degrees)
C1-N2-C3: 118.0
C1-N2-C8: 116.7
C3-N2-C8: 118.5
N2-C3-C4: 126.8
C3-C4-C5: 121.0
C4-C5-C6: 121.9
C4-C5-O7: 116.8
C6-C5-O7: 58.9
C5-C6-O7: 59.8
C6-O7-C5: 61.3
N2-C8-C9: 115.1
C8-C9-C10: 119.8
C8-C9-C17: 120.9
C10-C9-C17: 119.2

## C[C@H](N(O)[C@@]12OCC[C@H]1CCC[C@H]2COc1cnon1)S(C)(=O)=O

bond: length (Å)
C1-C2: 1.520
C2-N3: 1.452
N3-O4: 1.424
N3-C5: 1.473
C5-O6: 1.428
O6-C7: 1.444
C7-C8: 1.529
C8-C9: 1.526
C9-C10: 1.520
C10-C11: 1.534
C11-C12: 1.531
C12-C13: 1.537
C13-C14: 1.520
C14-O15: 1.448
O15-C16: 1.326
C16:C17: 1.424
C17:N18: 1.297
N18:O19: 1.367
O19:N20: 1.381
C2-S21: 1.814
S21-C22: 1.764
S21=O23: 1.436
S21=O24: 1.437
C9-C5: 1.529
N20:C16: 1.304
C13-C5: 1.535

angle: value (degrees)
C1-C2-N3: 118.0
C1-C2-S21: 111.7
N3-C2-S21: 107.4
C2-N3-O4: 108.8
C2-N3-C5: 121.1
O4-N3-C5: 107.0
N3-C5-O6: 109.2
N3-C5-C9: 116.0
N3-C5-C13: 107.9
O6-C5-C9: 104.0
O6-C5-C13: 113.0
C9-C5-C13: 106.8
C5-O6-C7: 110.3
O6-C7-C8: 107.2

## CC(=O)[C@H]1N[C@H](C)C[C@H]1/N=N\[C@@H]1CCCC[C@@H](C(=O)O)CC1

bond: length (Å)
C1-C2: 1.499
C2=O3: 1.214
C2-C4: 1.527
C4-N5: 1.466
N5-C6: 1.471
C6-C7: 1.511
C6-C8: 1.526
C8-C9: 1.525
C9-N10: 1.485
N10=N11: 1.241
N11-C12: 1.484
C12-C13: 1.527
C13-C14: 1.534
C14-C15: 1.532
C15-C16: 1.526
C16-C17: 1.527
C17-C18: 1.512
C18=O19: 1.204
C18-O20: 1.353
C17-C21: 1.537
C21-C22: 1.536
C9-C4: 1.566
C22-C12: 1.531

angle: value (degrees)
C1-C2-O3: 122.8
C1-C2-C4: 118.5
O3-C2-C4: 118.7
C2-C4-N5: 113.7
C2-C4-C9: 111.5
N5-C4-C9: 107.0
C4-N5-C6: 107.8
N5-C6-C7: 111.5
N5-C6-C8: 104.3
C7-C6-C8: 115.1
C6-C8-C9: 102.9
C8-C9-N10: 105.9
C8-C9-C4: 102.8
N10-C9-C4: 110.2